Bond lengths and angles (calculated, gas phase, atoms numbered as in the SMILES, hydrogens last):

C#C[C@H]1CC[C@@H](CCn2ncnn2)Cc2cc(CCO)ccc21:

bond: length (Å)
C1#C2: 1.206
C2-C3: 1.468
C3-C4: 1.541
C4-C5: 1.523
C5-C6: 1.528
C6-C7: 1.530
C7-C8: 1.524
C8-N9: 1.454
N9:N10: 1.324
N10:C11: 1.327
C11:N12: 1.346
N12:N13: 1.314
C6-C14: 1.536
C14-C15: 1.505
C15:C16: 1.396
C16:C17: 1.394
C17-C18: 1.503
C18-C19: 1.526
C19-O20: 1.415
C17:C21: 1.393
C21:C22: 1.388
C22:C23: 1.394
C23-C3: 1.517
N13:N9: 1.317
C23:C15: 1.400

angle: value (degrees)
C1-C2-C3: 179.4
C2-C3-C4: 111.8
C2-C3-C23: 112.3
C4-C3-C23: 113.1
C3-C4-C5: 116.4
C4-C5-C6: 116.4
C5-C6-C7: 108.2
C5-C6-C14: 112.2
C7-C6-C14: 111.6
C6-C7-C8: 115.2
C7-C8-N9: 111.4
C8-N9-N10: 123.1
C8-N9-N13: 122.5
N10-N9-N13: 114.1

C#C[C@H]1CC[C@](CO)(O[C@@H]2CCCOC2)C[C@@H]1OC(F)(F)F:

bond: length (Å)
C1#C2: 1.206
C2-C3: 1.462
C3-C4: 1.542
C4-C5: 1.522
C5-C6: 1.530
C6-C7: 1.530
C7-O8: 1.409
C6-O9: 1.434
O9-C10: 1.426
C10-C11: 1.520
C11-C12: 1.526
C12-C13: 1.517
C13-O14: 1.417
O14-C15: 1.414
C6-C16: 1.539
C16-C17: 1.514
C17-O18: 1.450
O18-C19: 1.335
C19-F20: 1.320
C19-F21: 1.340
C19-F22: 1.340
C17-C3: 1.544
C15-C10: 1.523

angle: value (degrees)
C1-C2-C3: 177.7
C2-C3-C4: 110.9
C2-C3-C17: 109.8
C4-C3-C17: 111.4
C3-C4-C5: 111.1
C4-C5-C6: 110.9
C5-C6-C7: 110.7
C5-C6-O9: 104.5
C5-C6-C16: 110.7
C7-C6-O9: 108.1
C7-C6-C16: 108.9
O9-C6-C16: 113.8
C6-C7-O8: 111.8
C6-O9-C10: 118.4

C#C[C@H]1CC[C@H](CO)[C@]2([C@H](OC)[C@H]3CCCC[C@H]3S)NCOC[C@H]12:

bond: length (Å)
C1#C2: 1.206
C2-C3: 1.462
C3-C4: 1.546
C4-C5: 1.526
C5-C6: 1.527
C6-C7: 1.520
C7-O8: 1.433
C6-C9: 1.569
C9-C10: 1.553
C10-O11: 1.424
O11-C12: 1.412
C10-C13: 1.547
C13-C14: 1.533
C14-C15: 1.541
C15-C16: 1.523
C16-C17: 1.532
C17-C18: 1.546
C18-S19: 1.828
C9-N20: 1.463
N20-C21: 1.442
C21-O22: 1.403
O22-C23: 1.418
C23-C24: 1.525
C24-C3: 1.541
C24-C9: 1.555
C18-C13: 1.533

angle: value (degrees)
C1-C2-C3: 178.1
C2-C3-C4: 110.0
C2-C3-C24: 112.7
C4-C3-C24: 110.8
C3-C4-C5: 111.4
C4-C5-C6: 112.5
C5-C6-C7: 110.2
C5-C6-C9: 110.9
C7-C6-C9: 114.9
C6-C7-O8: 108.5
C6-C9-C10: 107.9
C6-C9-N20: 109.9
C6-C9-C24: 111.1
C10-C9-N20: 112.7